Calculated positions (Å), a relaxed molecule. Atoms in the order of the SMILES, hydrogens last

C1: at (2.438, 1.229, 1.322)
O2: at (2.449, -0.074, 0.770)
C3: at (1.203, -0.465, 0.195)
C4: at (0.116, -0.530, 1.225)
C5: at (-1.092, 0.015, 1.060)
C6: at (-1.501, 0.716, -0.191)
S7: at (-2.852, -0.201, -1.028)
C8: at (-2.004, -1.746, -1.391)
C9: at (-0.369, 0.949, -1.135)
C10: at (0.838, 0.404, -0.971)
H11: at (1.704, 1.320, 2.125)
H12: at (3.432, 1.399, 1.723)
H13: at (2.220, 1.985, 0.564)
H14: at (1.409, -1.476, -0.168)
H15: at (0.361, -1.051, 2.142)
H16: at (-1.845, -0.080, 1.830)
H17: at (-1.990, 1.662, 0.051)
H18: at (-1.155, -1.578, -2.049)
H19: at (-2.728, -2.381, -1.893)
H20: at (-1.674, -2.232, -0.475)
H21: at (-0.584, 1.555, -2.007)
H22: at (1.622, 0.581, -1.698)

Bonds of each atom but hydrogen, with their lengths:
C1: O2 1.415, H11 1.092, H12 1.085, H13 1.093
O2: C1 1.415, C3 1.427
C3: O2 1.427, C4 1.499, C10 1.499, H14 1.094
C4: C3 1.499, C5 1.335, H15 1.083
C5: C4 1.335, C6 1.491, H16 1.081
C6: C5 1.491, S7 1.835, C9 1.492, H17 1.092
S7: C6 1.835, C8 1.799
C8: S7 1.799, H18 1.087, H19 1.086, H20 1.088
C9: C6 1.492, C10 1.334, H21 1.083
C10: C3 1.499, C9 1.334, H22 1.084

Double bonds: C4=C5, C9=C10

C6 [C@H]: H17, S7, C9 anticlockwise seen from C5

SMILES: CO[C@H]1C=C[C@H](SC)C=C1